**Calculated bond lengths and angles (gas phase, atoms numbered as in the SMILES, hydrogens last)**

N#Cc1ncc(C(=O)N[C@@H]2CNC[C@H]3CS[C@@H](CO)C[C@H]32)nn1

bond: length (Å)
N1#C2: 1.156
C2-C3: 1.445
C3:N4: 1.341
N4:C5: 1.320
C5:C6: 1.400
C6-C7: 1.504
C7=O8: 1.223
C7-N9: 1.338
N9-C10: 1.452
C10-C11: 1.519
C11-N12: 1.456
N12-C13: 1.457
C13-C14: 1.529
C14-C15: 1.535
C15-S16: 1.805
S16-C17: 1.828
C17-C18: 1.521
C18-O19: 1.408
C17-C20: 1.535
C20-C21: 1.526
C6:N22: 1.326
N22:N23: 1.329
N23:C3: 1.331
C21-C10: 1.535
C21-C14: 1.541

angle: value (degrees)
N1-C2-C3: 179.6
C2-C3-N4: 116.8
C2-C3-N23: 115.4
N4-C3-N23: 127.8
C3-N4-C5: 114.2
N4-C5-C6: 120.4
C5-C6-C7: 119.8
C5-C6-N22: 121.6
C7-C6-N22: 118.6
C6-C7-O8: 119.6
C6-C7-N9: 114.9
O8-C7-N9: 125.5
C7-N9-C10: 121.7
N9-C10-C11: 107.5

C=CN1C[C@@H]1c1ccco1

bond: length (Å)
C1=C2: 1.333
C2-N3: 1.405
N3-C4: 1.450
C4-C5: 1.489
C5-C6: 1.467
C6:C7: 1.359
C7:C8: 1.431
C8:C9: 1.354
C9:O10: 1.360
C5-N3: 1.473
O10:C6: 1.362

angle: value (degrees)
C1-C2-N3: 124.8
C2-N3-C4: 119.1
C2-N3-C5: 119.2
C4-N3-C5: 61.2
N3-C4-C5: 60.1
C4-C5-C6: 120.7
C4-C5-N3: 58.6
C6-C5-N3: 121.0
C5-C6-C7: 131.5
C5-C6-O10: 118.5
C7-C6-O10: 110.1
C6-C7-C8: 106.4
C7-C8-C9: 105.9
C8-C9-O10: 110.7

OB(O)[C@@H]1C[C@H]2CCCCC[C@H]2C1

bond: length (Å)
O1-B2: 1.371
B2-O3: 1.362
B2-C4: 1.579
C4-C5: 1.531
C5-C6: 1.541
C6-C7: 1.525
C7-C8: 1.528
C8-C9: 1.524
C9-C10: 1.524
C10-C11: 1.529
C11-C12: 1.523
C12-C13: 1.535
C13-C4: 1.535
C12-C6: 1.561

angle: value (degrees)
O1-B2-O3: 117.0
O1-B2-C4: 122.9
O3-B2-C4: 120.1
B2-C4-C5: 113.9
B2-C4-C13: 112.7
C5-C4-C13: 100.8
C4-C5-C6: 105.2
C5-C6-C7: 111.3
C5-C6-C12: 105.1
C7-C6-C12: 117.1
C6-C7-C8: 115.0
C7-C8-C9: 115.0
C8-C9-C10: 115.4
C9-C10-C11: 114.2

CC[C@@H](C)F

bond: length (Å)
C1-C2: 1.521
C2-C3: 1.512
C3-C4: 1.508
C3-F5: 1.400

angle: value (degrees)
C1-C2-C3: 112.8
C2-C3-C4: 113.7
C2-C3-F5: 108.3
C4-C3-F5: 108.0